Calculated vibrations (gas phase, harmonic)

[SiH3]/C=C\C=N/c1ccncc1, C8H10N2Si

Frequencies (harmonic, cm-1): 16, 48, 58, 71, 152, 210, 228, 320, 384, 385, 497, 516, 525, 614, 657, 677, 694, 756, 764, 789, 811, 859, 871, 949, 960, 970, 973, 975, 1002, 1006, 1028, 1078, 1084, 1101, 1223, 1245, 1249, 1254, 1356, 1378, 1429, 1444, 1521, 1601, 1614, 1637, 1682, 2258, 2260, 2272, 3118, 3146, 3165, 3171, 3174, 3202, 3207
Zero-point energy: 4.317 eV
Entropy at 298.15 K (vibrations below 60 cm^-1 counted as 60): 441.1 J/(mol K)
Rotational constants (GHz): 2.860, 0.386, 0.378

CC(=O)NCCCCCC(C)C, C10H21NO

Frequencies (harmonic, cm-1): 25, 34, 38, 55, 66, 86, 122, 161, 212, 234, 250, 261, 293, 303, 354, 373, 403, 415, 445, 476, 532, 632, 654, 729, 783, 816, 854, 889, 916, 931, 958, 972, 983, 1005, 1031, 1054, 1059, 1103, 1109, 1123, 1160, 1173, 1204, 1225, 1241, 1281, 1299, 1310, 1336, 1342, 1357, 1370, 1381, 1389, 1405, 1406, 1414, 1423, 1424, 1478, 1482, 1487, 1495, 1496, 1497, 1502, 1506, 1512, 1514, 1520, 1556, 1738, 3002, 3004, 3017, 3025, 3027, 3029, 3037, 3049, 3056, 3057, 3058, 3078, 3091, 3098, 3102, 3105, 3112, 3125, 3136, 3154, 3664
Zero-point energy: 8.226 eV
Entropy at 298.15 K (vibrations below 60 cm^-1 counted as 60): 520.0 J/(mol K)
Rotational constants (GHz): 1.152, 0.479, 0.380

CS(=O)(=O)[C@@H]1CC[C@@H](NS(=O)(=O)[C@@H]2NCCCS2)SC1, C10H20N2O4S4

Frequencies (harmonic, cm-1): 6, 22, 28, 50, 56, 81, 106, 125, 144, 156, 185, 198, 203, 213, 227, 249, 259, 278, 282, 300, 325, 350, 362, 370, 386, 412, 419, 443, 450, 503, 516, 530, 546, 563, 606, 687, 711, 716, 731, 792, 809, 832, 840, 845, 862, 866, 888, 920, 951, 958, 966, 983, 997, 1019, 1049, 1055, 1085, 1098, 1125, 1141, 1147, 1161, 1179, 1185, 1190, 1199, 1214, 1237, 1240, 1271, 1275, 1290, 1299, 1319, 1321, 1342, 1348, 1356, 1370, 1385, 1388, 1391, 1393, 1406, 1461, 1465, 1468, 1472, 1476, 1478, 1483, 1495, 1501, 1506, 3028, 3030, 3034, 3037, 3045, 3053, 3060, 3062, 3063, 3084, 3084, 3095, 3098, 3100, 3113, 3129, 3166, 3180, 3493, 3609
Zero-point energy: 8.750 eV
Entropy at 298.15 K (vibrations below 60 cm^-1 counted as 60): 636.6 J/(mol K)
Rotational constants (GHz): 0.531, 0.108, 0.095

CS(=O)(=O)[C@@H]1CC[C@@H](NS(=O)(=O)[C@H]2NCCCS2)SC1, C10H20N2O4S4

Frequencies (harmonic, cm-1): 21, 27, 36, 54, 56, 106, 116, 122, 151, 165, 180, 192, 208, 213, 231, 261, 277, 294, 312, 316, 339, 358, 377, 389, 407, 414, 440, 451, 498, 508, 514, 526, 546, 567, 636, 677, 697, 711, 744, 748, 770, 799, 812, 844, 856, 868, 880, 900, 956, 967, 982, 986, 994, 995, 1054, 1076, 1082, 1087, 1124, 1137, 1161, 1170, 1180, 1184, 1197, 1202, 1211, 1243, 1259, 1270, 1289, 1294, 1299, 1325, 1327, 1330, 1352, 1356, 1374, 1377, 1388, 1392, 1397, 1418, 1460, 1463, 1466, 1474, 1475, 1479, 1485, 1504, 1506, 1518, 3017, 3035, 3042, 3043, 3058, 3064, 3064, 3069, 3075, 3080, 3094, 3096, 3101, 3113, 3122, 3130, 3166, 3179, 3532, 3560
Zero-point energy: 8.773 eV
Entropy at 298.15 K (vibrations below 60 cm^-1 counted as 60): 627.7 J/(mol K)
Rotational constants (GHz): 0.705, 0.102, 0.098